Reaction enthalpies from bond strengths, calculated (isolated molecules, 298.15 K, bond dissociation enthalpies in kcal/mol, from a machine-learned potential, ±0.6 kcal/mol)

C=CCOC(=O)C=C + water (O) → C=CCOC(=O)C(=C)O + hydrogen ([H][H]); broken C-H in C=CCOC(=O)C=C 112.3, O-H in water (O) 118.6; formed C-O in C=CCOC(=O)C(=C)O 113.9, H-H in hydrogen ([H][H]) 104.1; ΔH 230.9 - 218.0 = 12.9 kcal/mol

C=CCOC(=O)C=Cc1ccc(OC)cc1 + hydrogen sulfide (S) → C=CS + COC(=O)C=Cc1ccc(OC)cc1; broken C-C in C=CCOC(=O)C=Cc1ccc(OC)cc1 98.7, S-H in hydrogen sulfide (S) 90.9; formed C-S in C=CS 86.2, C-H in COC(=O)C=Cc1ccc(OC)cc1 98.8; ΔH 189.6 - 185.0 = 4.6 kcal/mol